Computed enthalpies of isomers (gas phase, 298.15 K)

C9H14N4O4 (±0.012 eV)

| isomer | enthalpy above the lowest of these (eV) |
| --- | --- |
| CC(C)(C/C=N/O)c1noc(CO/C=N\O)n1 | 0.000 |
| CC(C)(C/C=N/O)c1noc(CO/C=N/O)n1 | 0.042 |
| CC(C)(C/C=N\O)c1noc(CO/C=N/O)n1 | 0.066 |
| CC(C)(C/C=N\O)c1noc(CO/C=N\O)n1 | 0.083 |

C16H15N5O (±0.04 eV)

| isomer | enthalpy above the lowest of these (eV) |
| --- | --- |
| O=C(N[C@@H]1CCCc2ccc3ncncc3c21)c1c[nH]cn1 | 0.000 |
| NN/C(=N/c1ccccn1)c1cc2ccccc2cc1NO | 3.107 |

C16H26N4O3S (±0.015 eV)

| isomer | enthalpy above the lowest of these (eV) |
| --- | --- |
| CC(C)(C)[C@@H]1Cc2nn[nH]c2SC[C@@H]1C(=O)OCC[C@H]1CNCO1 | 0.000 |
| CC(C)(C)[C@@H]1Cc2nn[nH]c2SC[C@H]1C(=O)OCC[C@H]1CNCO1 | 0.052 |
| CC(C)(C)[C@@H]1Cc2nn[nH]c2SC[C@H]1C(=O)OCC[C@@H]1CNCO1 | 0.109 |
| CC(C)(C)[C@@H]1Cc2nn[nH]c2SC[C@@H]1C(=O)OCC[C@@H]1CNCO1 | 0.110 |

C15H21N5O2S (±0.014 eV)

| isomer | enthalpy above the lowest of these (eV) |
| --- | --- |
| CC[C@@](O)(c1cncnn1)[C@]1(C(C)(C)C)CSc2onnc2C1 | 0.000 |
| CC[C@@](O)(c1cncnn1)[C@@]1(C(C)(C)C)CSc2onnc2C1 | 0.004 |

C7H13NO3 (±0.02 eV)

| isomer | enthalpy above the lowest of these (eV) |
| --- | --- |
| O=C(O)[C@@H]1CCN[C@H]1CCO | 0.000 |
| C[C@@H](O[C@H]1CCNC1)C(=O)O | 0.483 |
| CCO[C@@H]1[C@H](C)N1C(=O)OC | 1.419 |
| COC(=O)[C@@H]1CCNOCC1 | 1.961 |
| O=[N+]([O-])[C@@H]1CCCC[C@H](O)C1 | 2.843 |
| CCN(O)[C@H]1[C@H](C=O)C[C@@H]1O | 2.988 |
| CCO[C@@]12C[C@H](NO)[C@@H]1[C@@H]2O | 4.120 |

C5H11NO3 (±0.018 eV)

| isomer | enthalpy above the lowest of these (eV) |
| --- | --- |
| NCC(=O)OCCCO | 0.000 |
| CN(C)COC(=O)CO | 0.295 |
| COOC(=O)CN(C)C | 3.120 |